Conformers of COC[C@@H]1C=C[C@@H](Cl)C=C1 (computed, gas phase, atoms numbered as in the SMILES, hydrogens last, ±0.4 kJ/mol)

conformer: shape | relative energy (kJ/mol)
1: C1-O2-C3-C4 -177°; O2-C3-C4-C5 -172° | 0.0
2: C1-O2-C3-C4 -180°; O2-C3-C4-C5 63° | 4.1
3: C1-O2-C3-C4 77°; O2-C3-C4-C5 -176° | 4.8
4: C1-O2-C3-C4 -76°; O2-C3-C4-C5 80° | 10.8